One bond to hydrogen stretched or pressed: calculated positions (Å) and forces (eV/Å, ±0.009); atoms in the order of the SMILES, hydrogens last

| molecule | bond | relaxed length (Å) | length (Å) | force on H, away from its neighbour (eV/Å) | energy above the relaxed shape (eV) |
| --- | --- | --- | --- | --- | --- |
| CCCC(=O)Oc1ccccc1 | C1–H15 | 1.09 | 1.42 | -4.42 | 0.98 |
| OCc1nccc(-c2ccc(C(F)(F)F)cc2)n1 | C6–H23 | 1.07 | 0.99 | 3.99 | 0.16 |

CCCC(=O)Oc1ccccc1

{"atoms": ["C", "C", "C", "C", "O", "O", "C", "C", "C", "C", "C", "C", "H", "H", "H", "H", "H", "H", "H", "H", "H", "H", "H", "H"],
 "positions": [[-2.09, -3.06, -0.33], [-2.11, -2.14, -1.54], [-0.8, -1.4, -1.72], [-0.56, -0.36, -0.66], [-1.38, 0.1, 0.08], [0.75, 0.03, -0.67], [1.14, 1.03, 0.22], [1.69, 2.18, -0.32], [2.15, 3.17, 0.54], [2.06, 3.0, 1.92], [1.51, 1.83, 2.44], [1.04, 0.84, 1.59], [-3.04, -3.58, -0.22], [-1.91, -2.5, 0.58], [-1.07, -4.04, -0.46], [-2.92, -1.41, -1.44], [-2.31, -2.72, -2.44], [-0.77, -0.87, -2.68], [0.05, -2.08, -1.73], [1.75, 2.29, -1.39], [2.58, 4.07, 0.13], [2.42, 3.77, 2.58], [1.44, 1.7, 3.51], [0.61, -0.07, 1.98]],
 "forces": [[2.51, -2.33, -0.47], [0.31, -0.31, -0.04], [0.0, 0.06, -0.03], [0.09, -0.01, -0.03], [-0.05, 0.01, 0.04], [-0.05, -0.02, -0.02], [0.0, 0.01, 0.03], [-0.01, -0.02, -0.02], [-0.01, 0.01, 0.0], [0.02, 0.01, 0.02], [-0.01, -0.02, -0.04], [0.0, 0.01, 0.0], [0.18, -0.24, -0.04], [0.25, -0.19, 0.01], [-3.17, 3.05, 0.44], [-0.04, -0.01, 0.09], [-0.01, 0.02, 0.02], [-0.01, 0.0, 0.01], [-0.01, -0.03, 0.01], [0.0, 0.0, 0.01], [0.01, 0.0, 0.0], [-0.01, -0.01, -0.01], [0.0, 0.0, 0.02], [0.01, 0.0, 0.0]]}

OCc1nccc(-c2ccc(C(F)(F)F)cc2)n1

{"atoms": ["O", "C", "C", "N", "C", "C", "C", "C", "C", "C", "C", "C", "F", "F", "F", "C", "C", "N", "H", "H", "H", "H", "H", "H", "H", "H", "H"],
 "positions": [[-0.02, -3.56, -4.1], [0.2, -3.18, -2.76], [-0.1, -1.73, -2.51], [-0.48, -1.0, -3.56], [-0.75, 0.28, -3.32], [-0.63, 0.84, -2.06], [-0.2, 0.0, -1.03], [-0.03, 0.48, 0.36], [0.18, 1.83, 0.64], [0.33, 2.26, 1.95], [0.27, 1.35, 2.99], [0.48, 1.8, 4.4], [-0.25, 1.08, 5.26], [1.76, 1.69, 4.77], [0.14, 3.08, 4.57], [0.07, -0.01, 2.72], [-0.07, -0.44, 1.41], [0.05, -1.29, -1.26], [-0.29, -2.75, -4.56], [1.23, -3.37, -2.48], [-0.43, -3.77, -2.09], [-1.08, 0.87, -4.16], [-0.86, 1.79, -1.9], [0.25, 2.55, -0.17], [0.5, 3.31, 2.16], [0.02, -0.71, 3.54], [-0.23, -1.48, 1.19]],
 "forces": [[0.0, 0.0, 0.01], [-0.01, -0.01, -0.01], [0.01, 0.01, -0.01], [-0.01, -0.01, 0.0], [0.03, -0.08, 0.01], [0.89, -3.68, -0.61], [0.02, -0.1, -0.04], [0.0, 0.04, 0.01], [-0.01, -0.04, -0.01], [-0.01, -0.01, -0.01], [0.01, 0.0, 0.01], [-0.02, -0.01, 0.01], [0.0, 0.0, 0.0], [0.01, 0.0, 0.0], [0.0, 0.01, 0.0], [-0.01, 0.0, 0.03], [0.0, -0.02, -0.03], [-0.01, 0.01, 0.01], [0.0, 0.01, 0.0], [0.0, 0.0, 0.0], [0.0, 0.0, 0.0], [0.0, 0.0, 0.0], [-0.91, 3.83, 0.65], [-0.01, 0.01, -0.01], [0.0, 0.01, 0.0], [0.0, 0.01, -0.01], [0.0, 0.01, 0.0]]}